## Computed conformers of CCN(C#CCc1noc(OC(C)=O)n1)C(=O)c1nnns1 (isolated molecules, atoms numbered as in the SMILES, hydrogens last, machine-learned potential, ±0.1 kcal/mol)

conformer  shape                                                                                              relative energy (kcal/mol)
1          C1-C2-N3-C4 79°; C5-C6-C7-N8 138°; O9-C10-O11-C12 110°; C10-O11-C12-C13 168°; C2-N3-C16-O17 0°     0.00
2          C1-C2-N3-C4 78°; C5-C6-C7-N8 -119°; O9-C10-O11-C12 103°; C10-O11-C12-C13 176°; C2-N3-C16-O17 -1°   1.85
3          C1-C2-N3-C4 79°; C5-C6-C7-N8 119°; O9-C10-O11-C12 -95°; C10-O11-C12-C13 -177°; C2-N3-C16-O17 -1°   1.89
4          C1-C2-N3-C4 73°; C5-C6-C7-N8 120°; O9-C10-O11-C12 -106°; C10-O11-C12-C13 -175°; C2-N3-C16-O17 -2°  1.94
5          C1-C2-N3-C4 74°; C5-C6-C7-N8 121°; O9-C10-O11-C12 -108°; C10-O11-C12-C13 -175°; C2-N3-C16-O17 -3°  1.97